# Conformers, computed (isolated molecules, atoms numbered as in the SMILES, hydrogens last, machine-learned potential, ±0.1 kcal/mol)

## C[SiH2]P(C)C

| conformer | shape | ΔE (kcal/mol) |
| --- | --- | --- |
| 1 | C1-Si2-P3-C4 173° | 0.00 |
| 2 | C1-Si2-P3-C4 -51° | 0.31 |

## C=C(CO/C=C/NC(C)=O)[S@](C)=O

| conformer | shape | ΔE (kcal/mol) |
| --- | --- | --- |
| 1 | C1-C2-C3-O4 -123°; C2-C3-O4-C5 -180°; C3-O4-C5-C6 -1°; C5-C6-N7-C8 -179°; C6-N7-C8-C9 178° | 0.00 |
| 2 | C1-C2-C3-O4 146°; C2-C3-O4-C5 -72°; C3-O4-C5-C6 -3°; C5-C6-N7-C8 176°; C6-N7-C8-C9 -179° | 0.41 |
| 3 | C1-C2-C3-O4 108°; C2-C3-O4-C5 -180°; C3-O4-C5-C6 0°; C5-C6-N7-C8 -178°; C6-N7-C8-C9 -178° | 0.98 |
| 4 | C1-C2-C3-O4 -119°; C2-C3-O4-C5 -171°; C3-O4-C5-C6 -147°; C5-C6-N7-C8 -1°; C6-N7-C8-C9 177° | 1.25 |
| 5 | C1-C2-C3-O4 104°; C2-C3-O4-C5 -69°; C3-O4-C5-C6 140°; C5-C6-N7-C8 172°; C6-N7-C8-C9 177° | 1.67 |

## C=C(CO/C=C\NC(C)=O)[S@](C)=O

| conformer | shape | ΔE (kcal/mol) |
| --- | --- | --- |
| 1 | C1-C2-C3-O4 -101°; C2-C3-O4-C5 68°; C3-O4-C5-C6 -116°; C5-C6-N7-C8 178°; C6-N7-C8-C9 -179°; hydrogen bond N7-H···O13 2.01 Å | 0.00 |
| 2 | C1-C2-C3-O4 140°; C2-C3-O4-C5 167°; C3-O4-C5-C6 -163°; C5-C6-N7-C8 179°; C6-N7-C8-C9 -178° | 2.27 |
| 3 | C1-C2-C3-O4 140°; C2-C3-O4-C5 -69°; C3-O4-C5-C6 -167°; C5-C6-N7-C8 178°; C6-N7-C8-C9 -178° | 2.53 |
| 4 | C1-C2-C3-O4 110°; C2-C3-O4-C5 160°; C3-O4-C5-C6 153°; C5-C6-N7-C8 -179°; C6-N7-C8-C9 178° | 2.61 |
| 5 | C1-C2-C3-O4 -3°; C2-C3-O4-C5 -79°; C3-O4-C5-C6 158°; C5-C6-N7-C8 -179°; C6-N7-C8-C9 -179° | 2.92 |